Vibrations, computed (isolated molecules, harmonic)

CS(=O)(=O)c1cnc(Cl)nc1, C5H5ClN2O2S:

Frequencies (harmonic, cm-1): 42, 65, 140, 162, 218, 259, 297, 339, 344, 406, 437, 471, 495, 545, 586, 643, 772, 793, 818, 969, 977, 986, 1007, 1046, 1144, 1183, 1201, 1227, 1269, 1356, 1391, 1395, 1424, 1460, 1461, 1581, 1609, 3059, 3166, 3176, 3196, 3196
Zero-point energy: 66.2 kcal/mol
Entropy at 298.15 K (vibrations below 60 cm^-1 counted as 60): 419.6 J/(mol K)
Rotational constants (GHz): 2.636, 0.419, 0.394

O=C(N[C@H]1OCNC[C@H]1C(F)F)N1CC[C@H]2OCCC[C@@H]2C1, C14H23F2N3O3:

Frequencies (harmonic, cm-1): 18, 23, 42, 54, 71, 83, 115, 140, 147, 175, 184, 212, 228, 253, 268, 297, 310, 325, 356, 357, 389, 391, 428, 435, 462, 470, 490, 516, 527, 546, 567, 600, 648, 685, 724, 779, 803, 809, 818, 854, 865, 873, 883, 899, 924, 930, 952, 960, 981, 1004, 1009, 1026, 1046, 1059, 1066, 1092, 1097, 1122, 1124, 1138, 1141, 1142, 1158, 1168, 1192, 1205, 1208, 1215, 1217, 1236, 1255, 1274, 1281, 1288, 1297, 1313, 1318, 1334, 1339, 1352, 1361, 1365, 1371, 1378, 1382, 1389, 1402, 1404, 1408, 1417, 1420, 1421, 1424, 1431, 1453, 1485, 1492, 1494, 1496, 1503, 1509, 1510, 1515, 1518, 1533, 1720, 2923, 2971, 2979, 2979, 2981, 3013, 3016, 3029, 3040, 3046, 3052, 3076, 3081, 3091, 3106, 3111, 3120, 3127, 3136, 3141, 3149, 3552, 3617
Zero-point energy: 242.6 kcal/mol
Entropy at 298.15 K (vibrations below 60 cm^-1 counted as 60): 604.6 J/(mol K)
Rotational constants (GHz): 0.754, 0.106, 0.105

O=C(N[C@H]1OCNC[C@@H]1C(F)F)N1CC[C@H]2OCCC[C@H]2C1, C14H23F2N3O3:

Frequencies (harmonic, cm-1): 12, 26, 45, 50, 59, 94, 105, 106, 152, 167, 187, 200, 211, 271, 280, 300, 324, 334, 359, 372, 377, 402, 426, 454, 477, 502, 516, 539, 542, 568, 585, 600, 651, 659, 709, 736, 776, 790, 831, 862, 869, 883, 895, 909, 913, 918, 925, 957, 989, 998, 1011, 1038, 1053, 1054, 1069, 1088, 1095, 1104, 1111, 1130, 1135, 1144, 1146, 1170, 1177, 1191, 1204, 1219, 1235, 1237, 1264, 1269, 1270, 1302, 1306, 1313, 1319, 1333, 1346, 1355, 1363, 1368, 1371, 1377, 1390, 1393, 1397, 1398, 1403, 1407, 1419, 1420, 1428, 1435, 1458, 1485, 1488, 1493, 1495, 1503, 1509, 1510, 1517, 1520, 1533, 1729, 2972, 2979, 2990, 3024, 3030, 3040, 3043, 3046, 3057, 3059, 3066, 3072, 3082, 3091, 3093, 3107, 3110, 3111, 3130, 3142, 3148, 3536, 3594
Zero-point energy: 242.9 kcal/mol
Entropy at 298.15 K (vibrations below 60 cm^-1 counted as 60): 605.6 J/(mol K)
Rotational constants (GHz): 0.554, 0.136, 0.124

CN(C)[C@H]1S[C@](C=O)(S(N)(=O)=O)[C@@H]1NO, C6H13N3O4S2:

Frequencies (harmonic, cm-1): 33, 80, 85, 103, 107, 136, 178, 181, 202, 217, 223, 240, 257, 273, 302, 324, 328, 359, 396, 416, 425, 460, 476, 510, 529, 575, 597, 605, 674, 696, 742, 818, 871, 904, 912, 992, 1033, 1063, 1073, 1086, 1095, 1119, 1122, 1136, 1169, 1182, 1190, 1207, 1237, 1295, 1337, 1363, 1386, 1410, 1418, 1430, 1450, 1482, 1492, 1506, 1509, 1524, 1540, 1601, 1767, 2966, 2997, 3004, 3082, 3089, 3098, 3108, 3138, 3156, 3465, 3490, 3608, 3721
Zero-point energy: 136.3 kcal/mol
Entropy at 298.15 K (vibrations below 60 cm^-1 counted as 60): 530.7 J/(mol K)
Rotational constants (GHz): 0.759, 0.390, 0.376

CN(C)[C@H]1S[C@@](C=O)(S(N)(=O)=O)[C@H]1NO, C6H13N3O4S2:

Frequencies (harmonic, cm-1): 40, 81, 92, 95, 122, 138, 151, 185, 209, 241, 247, 255, 262, 281, 312, 331, 357, 371, 375, 396, 412, 462, 474, 493, 517, 564, 601, 682, 715, 745, 763, 833, 888, 909, 927, 980, 1016, 1039, 1069, 1072, 1094, 1117, 1124, 1128, 1170, 1188, 1204, 1218, 1255, 1282, 1318, 1338, 1363, 1381, 1403, 1413, 1445, 1475, 1494, 1503, 1509, 1521, 1522, 1597, 1761, 2966, 2972, 2981, 3014, 3082, 3086, 3101, 3131, 3133, 3438, 3520, 3607, 3738
Zero-point energy: 136.2 kcal/mol
Entropy at 298.15 K (vibrations below 60 cm^-1 counted as 60): 527.2 J/(mol K)
Rotational constants (GHz): 0.750, 0.398, 0.368

FC(F)CCC(Br)Br, C4H6Br2F2:

Frequencies (harmonic, cm-1): 26, 65, 126, 132, 160, 188, 273, 384, 446, 527, 617, 631, 729, 791, 900, 993, 1018, 1108, 1110, 1173, 1189, 1232, 1248, 1335, 1336, 1405, 1421, 1430, 1478, 1491, 3054, 3068, 3103, 3108, 3124, 3163
Zero-point energy: 62.3 kcal/mol
Entropy at 298.15 K (vibrations below 60 cm^-1 counted as 60): 417.2 J/(mol K)
Rotational constants (GHz): 1.043, 0.532, 0.371